Tautomeric equilibria, computed (gas phase, 298.15 K, ±0.019 eV)

tautomer A	tautomer B	ΔH (A to B) (eV)	ΔG (A to B) (eV)
O=C1CC(c2ccco2)CO1	OC1=CC(c2ccco2)CO1	1.022	1.011
Nc1ccnc(Cl)c1	N=c1cc[nH]c(Cl)c1	0.798	0.788